Computed positions (Å), a relaxed molecule. Atoms in the order of the SMILES, hydrogens last

## CC(=O)Cc1ccnc(C(C)=O)n1

atom  x (Å)   y (Å)   z (Å)
C1    1.879   1.523   -2.131
C2    2.373   0.186   -1.663
O3    3.495   -0.006  -1.255
C4    1.356   -0.957  -1.685
C5    0.573   -0.916  -0.405
C6    0.961   -1.651  0.715
C7    0.188   -1.519  1.854
N8    -0.882  -0.721  1.901
C9    -1.154  -0.046  0.785
C10   -2.345  0.893   0.831
C11   -3.216  0.826   2.053
O12   -2.552  1.653   -0.084
N13   -0.484  -0.103  -0.367
H14   0.924   1.752   -1.658
H15   1.696   1.475   -3.205
H16   2.617   2.290   -1.918
H17   0.668   -0.836  -2.519
H18   1.905   -1.891  -1.769
H19   1.828   -2.293  0.689
H20   0.424   -2.064  2.758
H21   -2.634  1.083   2.938
H22   -4.045  1.513   1.929
H23   -3.576  -0.190  2.205

Double bonds: C2=O3, C10=O12
Aromatic bonds: C5:C6, C5:N13, C6:C7, C7:N8, N8:C9, C9:N13

Angles: C1–C2–O3 124°, C1–C2–C4 116°, O3–C2–C4 120°, C2–C4–C5 108°, C4–C5–C6 122°, C4–C5–N13 117°, C6–C5–N13 121°, C5–C6–C7 117°, C6–C7–N8 122°, C7–N8–C9 116°, N8–C9–C10 117°, N8–C9–N13 127°, C10–C9–N13 117°, C9–C10–C11 117°, C9–C10–O12 120°, C11–C10–O12 123°, C5–N13–C9 117°